Conformers (calculated, isolated molecules, atoms numbered as in the SMILES, hydrogens last, ±0.4 kJ/mol)

**CO[C@@H](O)[C@H](F)ON(C#Cc1cnon1)C(N)=O**

{"conformer": "1", "shape": "C1-O2-C3-O4 66°; O2-C3-O4-H23 58°; O2-C3-C5-F6 55°; C3-C5-O7-N8 62°; C5-O7-N8-C9 96°; hydrogen bond O4-H···O18 1.83 Å", "relative_energy_kj_per_mol": 0.00}
{"conformer": "2", "shape": "C1-O2-C3-O4 67°; O2-C3-O4-H23 79°; O2-C3-C5-F6 67°; C3-C5-O7-N8 -143°; C5-O7-N8-C9 -113°; hydrogen bond O4-H···O18 2.03 Å", "relative_energy_kj_per_mol": 5.10}
{"conformer": "3", "shape": "C1-O2-C3-O4 69°; O2-C3-O4-H23 63°; O2-C3-C5-F6 60°; C3-C5-O7-N8 -167°; C5-O7-N8-C9 100°", "relative_energy_kj_per_mol": 5.47}
{"conformer": "4", "shape": "C1-O2-C3-O4 67°; O2-C3-O4-H23 61°; O2-C3-C5-F6 -76°; C3-C5-O7-N8 -172°; C5-O7-N8-C9 96°", "relative_energy_kj_per_mol": 5.68}

**NC(=O)COCC(N)=O**

{"conformer": "1", "shape": "H10-N1-C2-O3 176°; N1-C2-C4-O5 -4°; C2-C4-O5-C6 178°; C4-O5-C6-C7 81°; O5-C6-C7-N8 16°", "relative_energy_kj_per_mol": 0.00}
{"conformer": "2", "shape": "H10-N1-C2-O3 -177°; N1-C2-C4-O5 13°; C2-C4-O5-C6 -170°; C4-O5-C6-C7 -170°; O5-C6-C7-N8 13°", "relative_energy_kj_per_mol": 0.98}
{"conformer": "3", "shape": "H10-N1-C2-O3 172°; N1-C2-C4-O5 -13°; C2-C4-O5-C6 -83°; C4-O5-C6-C7 -83°; O5-C6-C7-N8 -13°", "relative_energy_kj_per_mol": 1.88}
{"conformer": "4", "shape": "H10-N1-C2-O3 -1°; N1-C2-C4-O5 -145°; C2-C4-O5-C6 -138°; C4-O5-C6-C7 79°; O5-C6-C7-N8 10°; hydrogen bond N8-H···O3 2.01 Å", "relative_energy_kj_per_mol": 3.03}
{"conformer": "5", "shape": "H10-N1-C2-O3 -2°; N1-C2-C4-O5 170°; C2-C4-O5-C6 -78°; C4-O5-C6-C7 139°; O5-C6-C7-N8 -33°; hydrogen bond N8-H···O3 2.09 Å", "relative_energy_kj_per_mol": 6.82}

**NCc1nnncc1OCCCO**

{"conformer": "1", "shape": "H14-N1-C2-C3 66°; N1-C2-C3-N4 -101°; C7-C8-O9-C10 29°; C8-O9-C10-C11 159°; O9-C10-C11-C12 -48°; hydrogen bond O13-H···N1 1.99 Å", "relative_energy_kj_per_mol": 0.00}
{"conformer": "2", "shape": "H14-N1-C2-C3 -59°; N1-C2-C3-N4 -4°; C7-C8-O9-C10 1°; C8-O9-C10-C11 -179°; O9-C10-C11-C12 -176°", "relative_energy_kj_per_mol": 13.41}
{"conformer": "3", "shape": "H14-N1-C2-C3 57°; N1-C2-C3-N4 -1°; C7-C8-O9-C10 1°; C8-O9-C10-C11 -179°; O9-C10-C11-C12 67°", "relative_energy_kj_per_mol": 13.45}
{"conformer": "4", "shape": "H14-N1-C2-C3 -60°; N1-C2-C3-N4 106°; C7-C8-O9-C10 0°; C8-O9-C10-C11 180°; O9-C10-C11-C12 64°", "relative_energy_kj_per_mol": 13.97}
{"conformer": "5", "shape": "H14-N1-C2-C3 63°; N1-C2-C3-N4 -76°; C7-C8-O9-C10 0°; C8-O9-C10-C11 -179°; O9-C10-C11-C12 65°", "relative_energy_kj_per_mol": 15.92}

**CCO[C@@H]1NCC[C@@]1(F)S(N)(=O)=O**

{"conformer": "1", "shape": "C1-C2-O3-C4 177°; C2-O3-C4-N5 -72°; C7-C8-S10-N11 -68°; C8-S10-N11-H25 -101°", "relative_energy_kj_per_mol": 0.00}
{"conformer": "2", "shape": "C1-C2-O3-C4 -180°; C2-O3-C4-N5 -68°; C7-C8-S10-N11 -177°; C8-S10-N11-H25 -131°", "relative_energy_kj_per_mol": 0.31}
{"conformer": "3", "shape": "C1-C2-O3-C4 165°; C2-O3-C4-N5 45°; C7-C8-S10-N11 -175°; C8-S10-N11-H25 67°", "relative_energy_kj_per_mol": 3.21}
{"conformer": "4", "shape": "C1-C2-O3-C4 178°; C2-O3-C4-N5 -160°; C7-C8-S10-N11 -68°; C8-S10-N11-H25 69°", "relative_energy_kj_per_mol": 6.65}
{"conformer": "5", "shape": "C1-C2-O3-C4 83°; C2-O3-C4-N5 -159°; C7-C8-S10-N11 -68°; C8-S10-N11-H25 70°", "relative_energy_kj_per_mol": 10.68}

**CCO[C@@H]1NCC[C@]1(F)S(N)(=O)=O**

{"conformer": "1", "shape": "C1-C2-O3-C4 -180°; C2-O3-C4-N5 -70°; C7-C8-S10-N11 177°; C8-S10-N11-H25 -74°; hydrogen bond N11-H···O3 2.10 Å", "relative_energy_kj_per_mol": 0.00}
{"conformer": "2", "shape": "C1-C2-O3-C4 -87°; C2-O3-C4-N5 -75°; C7-C8-S10-N11 178°; C8-S10-N11-H25 53°; hydrogen bond N11-H···O3 2.09 Å", "relative_energy_kj_per_mol": 4.77}
{"conformer": "3", "shape": "C1-C2-O3-C4 167°; C2-O3-C4-N5 35°; C7-C8-S10-N11 -168°; C8-S10-N11-H25 58°; hydrogen bond N11-H···O3 2.20 Å", "relative_energy_kj_per_mol": 5.48}
{"conformer": "4", "shape": "C1-C2-O3-C4 -83°; C2-O3-C4-N5 -72°; C7-C8-S10-N11 -55°; C8-S10-N11-H25 79°; hydrogen bond N11-H···O3 2.11 Å", "relative_energy_kj_per_mol": 8.37}
{"conformer": "5", "shape": "C1-C2-O3-C4 -171°; C2-O3-C4-N5 -155°; C7-C8-S10-N11 -73°; C8-S10-N11-H25 75°; hydrogen bond N11-H···O3 2.10 Å", "relative_energy_kj_per_mol": 9.49}

**CC[C@@H]1C=C(Oc2ccccc2)C1**

{"conformer": "1", "shape": "C1-C2-C3-C4 174°; C4-C5-O6-C7 5°; C5-O6-C7-C8 60°", "relative_energy_kj_per_mol": 0.00}
{"conformer": "2", "shape": "C1-C2-C3-C4 -70°; C4-C5-O6-C7 -5°; C5-O6-C7-C8 -64°", "relative_energy_kj_per_mol": 0.03}
{"conformer": "3", "shape": "C1-C2-C3-C4 43°; C4-C5-O6-C7 -6°; C5-O6-C7-C8 121°", "relative_energy_kj_per_mol": 3.61}
{"conformer": "4", "shape": "C1-C2-C3-C4 45°; C4-C5-O6-C7 5°; C5-O6-C7-C8 -118°", "relative_energy_kj_per_mol": 4.08}
{"conformer": "5", "shape": "C1-C2-C3-C4 173°; C4-C5-O6-C7 178°; C5-O6-C7-C8 93°", "relative_energy_kj_per_mol": 7.43}